Calculated vibrations of CC(=O)CC[C@H](C)c1ccccc1, C12H16O (isolated molecules, harmonic):

Frequencies (harmonic, cm-1): 18, 38, 44, 96, 118, 128, 201, 230, 235, 267, 289, 355, 412, 421, 468, 481, 547, 559, 621, 628, 714, 739, 768, 783, 815, 862, 905, 928, 937, 976, 989, 1005, 1011, 1022, 1032, 1050, 1077, 1100, 1121, 1141, 1172, 1195, 1200, 1212, 1232, 1272, 1316, 1340, 1350, 1384, 1387, 1398, 1411, 1413, 1457, 1474, 1480, 1486, 1489, 1504, 1504, 1533, 1631, 1652, 1773, 3024, 3033, 3035, 3042, 3065, 3070, 3090, 3109, 3112, 3118, 3163, 3166, 3170, 3184, 3193, 3206
Zero-point energy: 659.0 kJ/mol
Entropy at 298.15 K (vibrations below 60 cm^-1 counted as 60): 477.8 J/(mol K)
Rotational constants (GHz): 1.112, 0.574, 0.456